Tautomeric equilibria (computed, isolated molecules, 298.15 K, ±0.02 eV)

tautomer A: tautomer B; ΔH (A to B) (eV); ΔG (A to B) (eV); B at equilibrium (%)
COC(=O)CC(C)O: COC(O)=CC(C)O; 1.190; 1.169; <1
COC(=O)CC(O)C(C)=O: COC(O)=CC(=O)C(C)O; 0.366; 0.399; <1
COC(=O)CC(O)C(C)=O: COC(=O)CC(O)=C(C)O; 0.332; 0.337; <1
COC(=O)CC(O)C(C)=O: C=C(O)C(O)C=C(O)OC; 1.675; 1.678; <1
COC(=O)CC(O)C(C)=O: COC(O)=CC(O)=C(C)O; 1.310; 1.321; <1
COC(=O)CC(O)C1CCC1: COC(O)=CC(O)C1CCC1; 1.174; 1.183; <1